## Calculated effects of one substituent (gas phase, 298.15 K, machine-learned potential, ±2 kJ/mol)

### Bond dissociation enthalpy

substituent: molecule; product; bond dissociation enthalpy (kJ/mol)
acetyl: CC(=O)COC(=O)C(N)C=O; CC(=O)COC(=O)[CH]C=O + [NH2]; 325.6
methoxycarbonyl: COC(=O)COC(=O)C(N)C=O; COC(=O)COC(=O)[CH]C=O + [NH2]; 329.1
methylsulfonyl: CS(=O)(=O)COC(=O)C(N)C=O; CS(=O)(=O)COC(=O)[CH]C=O + [NH2]; 329.1
mercapto: NC(C=O)C(=O)OCS; [NH2] + O=C[CH]C(=O)OCS; 335.1
bromo: NC(C=O)C(=O)OCBr; [NH2] + O=C[CH]C(=O)OCBr; 339.1

### Proton affinity

substituent: molecule; product; proton affinity (kJ/mol)
acetoxy: CC(=O)ON1CCNCC1; CC(=O)ON1CC[NH2+]CC1; 930.8
hydroxy: ON1CCNCC1; ON1CC[NH2+]CC1; 937.0
carbamoyl: NC(=O)N1CCNCC1; NC(=O)N1CC[NH2+]CC1; 938.7
methoxy: CON1CCNCC1; CON1CC[NH2+]CC1; 941.2
cyclopropyl: C1CN(C2CC2)CCN1; C1CN(C2CC2)CC[NH2+]1; 950.9

methylsulfonyl: CS(=O)(=O)c1cccnc1S(C)(=O)=O; CS(=O)(=O)c1ccc[nH+]c1S(C)(=O)=O; 898.1
methoxycarbonyl: COC(=O)c1cccnc1S(C)(=O)=O; COC(=O)c1ccc[nH+]c1S(C)(=O)=O; 912.3
isopropenyl: C=C(C)c1cccnc1S(C)(=O)=O; C=C(C)c1ccc[nH+]c1S(C)(=O)=O; 920.3
methylthio: CSc1cccnc1S(C)(=O)=O; CSc1ccc[nH+]c1S(C)(=O)=O; 927.8
dimethylamino: CN(C)c1cccnc1S(C)(=O)=O; CN(C)c1ccc[nH+]c1S(C)(=O)=O; 937.3